**Bond lengths and angles (computed, gas phase, atoms numbered as in the SMILES, hydrogens last)**

**C=C(C)N1C(=O)CC(=O)NC1=O**

bond	length (Å)
C1=C2	1.326
C2-C3	1.490
C2-N4	1.449
N4-C5	1.393
C5=O6	1.206
C5-C7	1.507
C7-C8	1.502
C8=O9	1.207
C8-N10	1.377
N10-C11	1.386
C11=O12	1.205
C11-N4	1.392
C1-H13	1.079
C1-H14	1.079
C3-H15	1.090
C3-H16	1.087
C3-H17	1.090
C7-H18	1.092
C7-H19	1.087
N10-H20	1.009

angle	value (degrees)
C1-C2-C3	126.6
C1-C2-N4	118.4
C3-C2-N4	114.9
C2-N4-C5	118.1
C2-N4-C11	116.6
C5-N4-C11	124.5
N4-C5-O6	121.5
N4-C5-C7	116.7
O6-C5-C7	121.8
C5-C7-C8	117.4
C7-C8-O9	123.3
C7-C8-N10	115.1
O9-C8-N10	121.6
C8-N10-C11	127.9

**OB(O)[C@H]1CC[C@@H]1C(F)(F)F**

bond	length (Å)
O1-B2	1.361
B2-O3	1.366
B2-C4	1.571
C4-C5	1.564
C5-C6	1.542
C6-C7	1.539
C7-C8	1.496
C8-F9	1.342
C8-F10	1.342
C8-F11	1.340
C7-C4	1.551
O1-H12	0.960
O3-H13	0.957
C4-H14	1.092
C5-H15	1.087
C5-H16	1.089
C6-H17	1.086
C6-H18	1.088
C7-H19	1.089

angle	value (degrees)
O1-B2-O3	117.9
O1-B2-C4	117.6
O3-B2-C4	124.5
B2-C4-C5	117.3
B2-C4-C7	118.4
C5-C4-C7	86.7
C4-C5-C6	89.1
C5-C6-C7	87.8
C6-C7-C8	118.3
C6-C7-C4	89.7
C8-C7-C4	117.1
C7-C8-F9	111.4
C7-C8-F10	112.5
C7-C8-F11	111.8